## Electron affinities of radicals, calculated (gas phase, 298.15 K, machine-learned potential, ±2 kJ/mol)

{"radical": "CN(C)C1=CC=C(N(C)C)[N]1", "anion": "CN(C)c1ccc(N(C)C)[n-]1", "electron_affinity_kj_per_mol": 110}
{"radical": "N#C[CH]CCC(=O)O", "anion": "N#C[CH-]CCC(=O)O", "electron_affinity_kj_per_mol": 158}
{"radical": "C#CCC(O)[C](O)C=O", "anion": "C#CCC(O)[C-](O)C=O", "electron_affinity_kj_per_mol": 181}
{"radical": "N#CCC[CH]C(=O)O", "anion": "N#CCC[CH-]C(=O)O", "electron_affinity_kj_per_mol": 218}
{"radical": "[CH2]C(=O)Oc1cnc(C(=O)OC)nc1", "anion": "[CH2-]C(=O)Oc1cnc(C(=O)OC)nc1", "electron_affinity_kj_per_mol": 266}
{"radical": "O=C([CH]C(F)(F)F)Oc1ccccc1", "anion": "O=C([CH-]C(F)(F)F)Oc1ccccc1", "electron_affinity_kj_per_mol": 293}
{"radical": "C#CCC([O])C(O)C=O", "anion": "C#CCC([O-])C(O)C=O", "electron_affinity_kj_per_mol": 300}
{"radical": "[C]#CC1CCCCC1Cc1ccccc1", "anion": "[C-]#CC1CCCCC1Cc1ccccc1", "electron_affinity_kj_per_mol": 301}
{"radical": "C#CCC(O)C([O])C=O", "anion": "C#CCC(O)C([O-])C=O", "electron_affinity_kj_per_mol": 307}
{"radical": "CSc1csc(C([NH])=O)n1", "anion": "CSc1csc(C([NH-])=O)n1", "electron_affinity_kj_per_mol": 330}
{"radical": "[C]#CCC(O)C(O)C=O", "anion": "[C-]#CCC(O)C(O)C=O", "electron_affinity_kj_per_mol": 343}
{"radical": "N#CCCCC([O])=O", "anion": "N#CCCCC(=O)[O-]", "electron_affinity_kj_per_mol": 371}